## Tautomeric equilibria (calculated, gas phase, 298.15 K, from a machine-learned potential, ±1.7 kJ/mol)

tautomer A: tautomer B; ΔH (A to B) (kJ/mol); ΔG (A to B) (kJ/mol)
COCC#CC=C(O)O: COCC#CCC(=O)O; -66.1; -66.2
OC=CCCl: O=CCCCl; -33.3; -34.7
COC(O)=C(N)Br: COC(=O)C(N)Br; -113.6; -113.3
COC(O)C(=N)Br: COC(=O)C(N)Br; -89.9; -89.8
CC#CC(=N)O: CC#CC(N)=O; -45.9; -51.1
COC1=CC=CC(=S)C1: COc1cccc(S)c1; -87.1; -88.0
C=C(O)C=C(O)CC=O: CC(=O)CC(=O)CC=O; -63.8; -66.7
C=C(O)CC(O)=CC=O: CC(=O)CC(=O)CC=O; -33.9; -42.2
C=C(O)C=C(O)C=CO: CC(=O)CC(=O)CC=O; -65.7; -73.1
C=C(O)CC(=O)C=CO: CC(=O)CC(=O)CC=O; -27.5; -36.0